Geometry of COc1ccc(/C=C\C=N\N(C)C)cc1, C12H16N2O, computed (gas phase, Å, at the energy minimum)

Rotational constants (GHz): 1.314, 0.235, 0.207

31
COc1ccc(/C=C\C=N\N(C)C)cc1 C12H16N2O
N -2.188 -2.175 -1.317
C -1.127 -1.495 -1.035
C 0.586 1.112 -0.452
C 3.697 3.090 2.577
C 3.121 1.122 0.686
H -5.234 -2.750 -0.412
H 3.888 2.166 3.124
H -0.388 1.143 -0.920
H -0.099 -2.322 -2.725
H 3.686 3.925 3.269
H 1.969 -1.189 -2.497
H 3.502 -0.586 -0.541
C 0.010 -1.598 -1.927
C 1.498 0.114 -0.826
C 2.188 2.084 1.061
C 0.921 2.080 0.477
H -4.243 -1.286 1.108
H 4.484 3.242 1.836
C -3.307 -1.162 0.569
O 2.420 3.069 1.969
C 2.769 0.158 -0.256
H -1.031 -0.896 -0.135
H -3.275 -0.155 0.131
H -4.316 -3.256 -1.844
C 1.172 -0.928 -1.810
H -4.837 -1.568 -1.679
H -2.490 -1.258 1.281
H 0.219 2.854 0.756
N -3.231 -2.192 -0.444
H 4.113 1.109 1.110
C -4.479 -2.450 -1.136